Conformers (computed, gas phase, atoms numbered as in the SMILES, hydrogens last, from a machine-learned potential, ±0.004 eV)

CP(C)[C@@H]1CCN[C@@]2(CCO)CCC[C@@H]12:

conformer	shape	relative energy (eV)
1	C1-P2-C4-C5 45°; N7-C8-C9-C10 -69°; C8-C9-C10-O11 58°; C9-C10-O11-H32 -28°; P2 on C4 equatorial; C9 on C8 equatorial; C12 on C8 axial; C14 on C15 equatorial; hydrogen bond O11-H···N7 1.93 Å	0.000
2	C1-P2-C4-C5 -177°; N7-C8-C9-C10 62°; C8-C9-C10-O11 -65°; C9-C10-O11-H32 41°; P2 on C4 axial; C9 on C8 axial; C12 on C8 equatorial; C14 on C15 axial; hydrogen bond O11-H···N7 1.93 Å	0.004
3	C1-P2-C4-C5 -37°; N7-C8-C9-C10 -68°; C8-C9-C10-O11 60°; C9-C10-O11-H32 -31°; P2 on C4 equatorial; C9 on C8 equatorial; C12 on C8 axial; C14 on C15 equatorial; hydrogen bond O11-H···N7 1.94 Å	0.068
4	C1-P2-C4-C5 -171°; N7-C8-C9-C10 73°; C8-C9-C10-O11 -61°; C9-C10-O11-H32 -177°; P2 on C4 axial; C9 on C8 axial; C12 on C8 equatorial; C14 on C15 axial; hydrogen bond N7-H···O11 2.17 Å	0.119
5	C1-P2-C4-C5 -159°; N7-C8-C9-C10 -179°; C8-C9-C10-O11 73°; C9-C10-O11-H32 46°; P2 on C4 axial; C9 on C8 axial; C12 on C8 equatorial; C14 on C15 axial	0.120

CP(C)[C@@H]1CCN[C@@]2(CCO)CCC[C@H]12:

conformer	shape	relative energy (eV)
1	C1-P2-C4-C5 -79°; N7-C8-C9-C10 31°; C8-C9-C10-O11 46°; C9-C10-O11-H32 -67°; P2 on C4 axial; C9 on C8 axial; C12 on C8 equatorial; C14 on C15 equatorial; hydrogen bond O11-H···N7 2.16 Å	0.000
2	C1-P2-C4-C5 -55°; N7-C8-C9-C10 48°; C8-C9-C10-O11 -73°; C9-C10-O11-H32 51°; hydrogen bond O11-H···N7 1.94 Å	0.085
3	C1-P2-C4-C5 -54°; N7-C8-C9-C10 62°; C8-C9-C10-O11 -69°; C9-C10-O11-H32 179°; hydrogen bond N7-H···O11 2.05 Å	0.110
4	C1-P2-C4-C5 -154°; N7-C8-C9-C10 53°; C8-C9-C10-O11 -75°; C9-C10-O11-H32 -65°; hydrogen bond N7-H···O11 2.10 Å	0.119
5	C1-P2-C4-C5 -150°; N7-C8-C9-C10 -38°; C8-C9-C10-O11 63°; C9-C10-O11-H32 -39°; hydrogen bond O11-H···N7 1.90 Å	0.129

CP(C)[C@@H]1CCN[C@]2(CCO)CCC[C@@H]12:

conformer	shape	relative energy (eV)
1	C1-P2-C4-C5 -48°; N7-C8-C9-C10 -34°; C8-C9-C10-O11 -45°; C9-C10-O11-H32 68°; P2 on C4 equatorial; C9 on C8 axial; C12 on C8 equatorial; C14 on C15 equatorial; hydrogen bond O11-H···N7 2.20 Å	0.000
2	C1-P2-C4-C5 -57°; N7-C8-C9-C10 -40°; C8-C9-C10-O11 -57°; C9-C10-O11-H32 -175°; P2 on C4 equatorial; C9 on C8 axial; C12 on C8 equatorial; C14 on C15 equatorial	0.065
3	C1-P2-C4-C5 -158°; N7-C8-C9-C10 -64°; C8-C9-C10-O11 -87°; C9-C10-O11-H32 177°; P2 on C4 equatorial; C9 on C8 axial; C12 on C8 equatorial; C14 on C15 equatorial	0.073
4	C1-P2-C4-C5 -56°; N7-C8-C9-C10 -50°; C8-C9-C10-O11 -171°; C9-C10-O11-H32 -61°; P2 on C4 equatorial; C9 on C8 axial; C12 on C8 equatorial; C14 on C15 equatorial	0.080
5	C1-P2-C4-C5 -48°; N7-C8-C9-C10 -46°; C8-C9-C10-O11 -168°; C9-C10-O11-H32 -64°; P2 on C4 equatorial; C9 on C8 axial; C12 on C8 equatorial; C14 on C15 equatorial	0.100